**Tautomers, calculated (isolated molecules, 298.15 K, ±0.7 kcal/mol)**

| tautomer A | tautomer B | ΔH (A to B) (kcal/mol) | ΔG (A to B) (kcal/mol) | B at equilibrium (%) |
| --- | --- | --- | --- | --- |
| CC(O)=Nc1ccc2nc(N(C)C)[nH]c2c1 | CC(=O)Nc1ccc2nc(N(C)C)[nH]c2c1 | -10.9 | -11.6 | >99 |
| CC(O)=Nc1ccc2[nH]c(N(C)C)nc2c1 | CC(=O)Nc1ccc2nc(N(C)C)[nH]c2c1 | -10.9 | -11.3 | >99 |
| C=C(O)Nc1ccc2[nH]c(N(C)C)nc2c1 | CC(=O)Nc1ccc2nc(N(C)C)[nH]c2c1 | -25.2 | -25.8 | >99 |
| CC(=O)Nc1ccc2[nH]c(N(C)C)nc2c1 | CC(=O)Nc1ccc2nc(N(C)C)[nH]c2c1 | -1.1 | -1.0 | 85 |
| CC(=O)Oc1nc2ccc(N=C(C)O)cc2[nH]1 | CC(=O)Nc1ccc2nc(OC(C)=O)[nH]c2c1 | -11.1 | -11.7 | >99 |
| CC(=O)Oc1nc2cc(N=C(C)O)ccc2[nH]1 | CC(=O)Nc1ccc2nc(OC(C)=O)[nH]c2c1 | -10.7 | -11.3 | >99 |
| C=C(O)Nc1ccc2nc(OC(C)=O)[nH]c2c1 | CC(=O)Nc1ccc2nc(OC(C)=O)[nH]c2c1 | -25.0 | -25.4 | >99 |
| C=C(O)Nc1ccc2nc(OC(=C)O)[nH]c2c1 | CC(=O)Nc1ccc2nc(OC(C)=O)[nH]c2c1 | -45.9 | -47.2 | >99 |
| C=C(O)Nc1ccc2nc([N+](=O)[O-])[nH]c2c1 | CC(=O)Nc1ccc2nc([N+](=O)[O-])[nH]c2c1 | -24.7 | -25.3 | >99 |
| C=C(O)Nc1ccc2[nH]c([N+](=O)[O-])nc2c1 | CC(=O)Nc1ccc2nc([N+](=O)[O-])[nH]c2c1 | -25.6 | -26.3 | >99 |
| CC(=O)Nc1ccc2[nH]c([N+](=O)[O-])nc2c1 | CC(=O)Nc1ccc2nc([N+](=O)[O-])[nH]c2c1 | -1.7 | -1.7 | 95 |
| CC(O)=Nc1ccc2[nH]c([N+](=O)[O-])nc2c1 | CC(=O)Nc1ccc2nc([N+](=O)[O-])[nH]c2c1 | -11.1 | -11.6 | >99 |
| CC(=O)N=c1[nH]c2ccc(C(C)C)cc2[nH]1 | CC(=O)Nc1nc2ccc(C(C)C)cc2[nH]1 | -3.2 | -3.3 | >99 |
| C=C(O)Nc1nc2ccc(C(C)C)cc2[nH]1 | CC(=O)Nc1nc2ccc(C(C)C)cc2[nH]1 | -25.3 | -25.7 | >99 |
| C=C(O)Nc1nc2cc(C(C)C)ccc2[nH]1 | CC(=O)Nc1nc2ccc(C(C)C)cc2[nH]1 | -25.2 | -25.3 | >99 |
| CC(O)=Nc1nc2cc(C(C)C)ccc2[nH]1 | CC(=O)Nc1nc2ccc(C(C)C)cc2[nH]1 | -4.0 | -4.8 | >99 |
| C=C(O)Nc1nc2cc(C(F)(F)F)ccc2[nH]1 | CC(=O)Nc1nc2ccc(C(F)(F)F)cc2[nH]1 | -25.9 | -26.0 | >99 |
| CC(=O)N=c1[nH]c2ccc(C(F)(F)F)cc2[nH]1 | CC(=O)Nc1nc2ccc(C(F)(F)F)cc2[nH]1 | -4.4 | -4.7 | >99 |
| CC(O)=Nc1nc2ccc(C(F)(F)F)cc2[nH]1 | CC(=O)Nc1nc2ccc(C(F)(F)F)cc2[nH]1 | -4.5 | -5.3 | >99 |
| C=C(O)N=c1[nH]c2ccc(C(F)(F)F)cc2[nH]1 | CC(=O)Nc1nc2ccc(C(F)(F)F)cc2[nH]1 | -29.1 | -29.4 | >99 |
| CC(O)=Nc1nc2ccc(C)cc2[nH]1 | CC(=O)Nc1nc2ccc(C)cc2[nH]1 | -4.0 | -4.8 | >99 |
| C=C(O)N=c1[nH]c2ccc(C)cc2[nH]1 | CC(=O)Nc1nc2ccc(C)cc2[nH]1 | -28.6 | -29.1 | >99 |
| C=C(O)Nc1nc2cc(C)ccc2[nH]1 | CC(=O)Nc1nc2ccc(C)cc2[nH]1 | -25.2 | -25.4 | >99 |
| CC(O)=Nc1nc2cc(C)ccc2[nH]1 | CC(=O)Nc1nc2ccc(C)cc2[nH]1 | -4.0 | -4.8 | >99 |
| CC(O)=Nc1nc2ccc(C3CC3)cc2[nH]1 | CC(=O)Nc1nc2ccc(C3CC3)cc2[nH]1 | -4.0 | -4.7 | >99 |
| CC(=O)Nc1nc2cc(C3CC3)ccc2[nH]1 | CC(=O)Nc1nc2ccc(C3CC3)cc2[nH]1 | -0.1 | -0.1 | 56 |
| C=C(O)N=c1[nH]c2ccc(C3CC3)cc2[nH]1 | CC(=O)Nc1nc2ccc(C3CC3)cc2[nH]1 | -28.7 | -29.1 | >99 |
| CC(=O)N=c1[nH]c2ccc(C3CC3)cc2[nH]1 | CC(=O)Nc1nc2ccc(C3CC3)cc2[nH]1 | -3.2 | -3.1 | >99 |
| CC(O)=Nc1nc2ccc(CN)cc2[nH]1 | CC(=O)Nc1nc2ccc(CN)cc2[nH]1 | -3.9 | -4.7 | >99 |
| CC(=O)N=c1[nH]c2ccc(CN)cc2[nH]1 | CC(=O)Nc1nc2ccc(CN)cc2[nH]1 | -3.6 | -3.7 | >99 |
| C=C(O)Nc1nc2ccc(CN)cc2[nH]1 | CC(=O)Nc1nc2ccc(CN)cc2[nH]1 | -25.0 | -25.2 | >99 |
| CC(O)=Nc1nc2cc(CN)ccc2[nH]1 | CC(=O)Nc1nc2ccc(CN)cc2[nH]1 | -4.1 | -5.0 | >99 |